**Calculated effects of one substituent (isolated molecules, 298.15 K, ±0.5 kcal/mol)**

**Bond dissociation enthalpy**

| substituent | molecule | product | bond dissociation enthalpy (kcal/mol) |
| --- | --- | --- | --- |
| chloro | N#CCC(Br)CCl | N#CC[CH]CCl + [Br] | 68.9 |
| dimethylamino | CN(C)CC(Br)CC#N | CN(C)C[CH]CC#N + [Br] | 70.2 |
| H | CC(Br)CC#N | C[CH]CC#N + [Br] | 70.6 |
| benzyl | N#CCC(Br)CCc1ccccc1 | N#CC[CH]CCc1ccccc1 + [Br] | 70.7 |
| methyl | CCC(Br)CC#N | CC[CH]CC#N + [Br] | 71.0 |
| hydroxy | N#CCC(Br)CO | N#CC[CH]CO + [Br] | 71.9 |

| substituent | molecule | product | bond dissociation enthalpy (kcal/mol) |
| --- | --- | --- | --- |
| bromo | NN1CC(Br)CC1=O | NN1[CH]C(Br)CC1=O + [H] | 88.7 |
| chloro | NN1CC(Cl)CC1=O | NN1[CH]C(Cl)CC1=O + [H] | 90.8 |
| nitro | NN1CC([N+](=O)[O-])CC1=O | NN1[CH]C([N+](=O)[O-])CC1=O + [H] | 91.4 |
| methylthio | CSC1CC(=O)N(N)C1 | CSC1[CH]N(N)C(=O)C1 + [H] | 91.4 |
| methylsulfonyl | CS(=O)(=O)C1CC(=O)N(N)C1 | CS(=O)(=O)C1[CH]N(N)C(=O)C1 + [H] | 91.7 |
| mercapto | NN1CC(S)CC1=O | NN1[CH]C(S)CC1=O + [H] | 92.0 |
| acetyl | CC(=O)C1CC(=O)N(N)C1 | CC(=O)C1[CH]N(N)C(=O)C1 + [H] | 92.2 |
| fluoro | NN1CC(F)CC1=O | NN1[CH]C(F)CC1=O + [H] | 92.3 |
| tert-butyl | CC(C)(C)C1CC(=O)N(N)C1 | CC(C)(C)C1[CH]N(N)C(=O)C1 + [H] | 92.5 |
| formyl | NN1CC(C=O)CC1=O | NN1[CH]C(C=O)CC1=O + [H] | 92.6 |
| acetoxy | CC(=O)OC1CC(=O)N(N)C1 | CC(=O)OC1[CH]N(N)C(=O)C1 + [H] | 92.6 |
| benzyl | NN1CC(Cc2ccccc2)CC1=O | NN1[CH]C(Cc2ccccc2)CC1=O + [H] | 92.8 |
| carbamoyl | NC(=O)C1CC(=O)N(N)C1 | NC(=O)C1[CH]N(N)C(=O)C1 + [H] | 93.1 |
| methoxy | COC1CC(=O)N(N)C1 | COC1[CH]N(N)C(=O)C1 + [H] | 93.2 |
| methoxycarbonyl | COC(=O)C1CC(=O)N(N)C1 | COC(=O)C1[CH]N(N)C(=O)C1 + [H] | 93.2 |
| carboxy | NN1CC(C(=O)O)CC1=O | NN1[CH]C(C(=O)O)CC1=O + [H] | 93.2 |
| trifluoromethyl | NN1CC(C(F)(F)F)CC1=O | NN1[CH]C(C(F)(F)F)CC1=O + [H] | 93.2 |
| hydroxy | NN1CC(O)CC1=O | NN1[CH]C(O)CC1=O + [H] | 93.3 |
| phenyl | NN1CC(c2ccccc2)CC1=O | NN1[CH]C(c2ccccc2)CC1=O + [H] | 93.4 |
| amino | NC1CC(=O)N(N)C1 | NC1[CH]N(N)C(=O)C1 + [H] | 93.4 |
| acetamido | CC(=O)NC1CC(=O)N(N)C1 | CC(=O)NC1[CH]N(N)C(=O)C1 + [H] | 93.4 |
| aminomethyl | NCC1CC(=O)N(N)C1 | NCC1[CH]N(N)C(=O)C1 + [H] | 93.5 |
| H | NN1CCCC1=O | NN1[CH]CCC1=O + [H] | 93.5 |
| ethyl | CCC1CC(=O)N(N)C1 | CCC1[CH]N(N)C(=O)C1 + [H] | 93.6 |
| hydroxymethyl | NN1CC(CO)CC1=O | NN1[CH]C(CO)CC1=O + [H] | 93.6 |
| methyl | CC1CC(=O)N(N)C1 | CC1[CH]N(N)C(=O)C1 + [H] | 93.7 |
| cyclopropyl | NN1CC(C2CC2)CC1=O | NN1[CH]C(C2CC2)CC1=O + [H] | 93.7 |
| vinyl | C=CC1CC(=O)N(N)C1 | C=CC1[CH]N(N)C(=O)C1 + [H] | 93.7 |
| dimethylamino | CN(C)C1CC(=O)N(N)C1 | CN(C)C1[CH]N(N)C(=O)C1 + [H] | 93.8 |
| isopropyl | CC(C)C1CC(=O)N(N)C1 | CC(C)C1[CH]N(N)C(=O)C1 + [H] | 94.2 |
| cyano | N#CC1CC(=O)N(N)C1 | N#CC1[CH]N(N)C(=O)C1 + [H] | 94.2 |
| ethynyl | C#CC1CC(=O)N(N)C1 | C#CC1[CH]N(N)C(=O)C1 + [H] | 94.6 |

**Deprotonation enthalpy**

| substituent | molecule | product | deprotonation enthalpy (kcal/mol) |
| --- | --- | --- | --- |
| nitro | O=[N+]([O-])C1CCN(Cl)CC1 | O=[N+]([O-])[C-]1CCN(Cl)CC1 | 349.5 |
| formyl | O=CC1CCN(Cl)CC1 | O=C[C-]1CCN(Cl)CC1 | 355.7 |
| acetyl | CC(=O)C1CCN(Cl)CC1 | CC(=O)[C-]1CCN(Cl)CC1 | 359.2 |
| carboxy | O=C(O)C1CCN(Cl)CC1 | O=C(O)[C-]1CCN(Cl)CC1 | 360.8 |
| methylsulfonyl | CS(=O)(=O)C1CCN(Cl)CC1 | CS(=O)(=O)[C-]1CCN(Cl)CC1 | 361.5 |
| methoxycarbonyl | COC(=O)C1CCN(Cl)CC1 | COC(=O)[C-]1CCN(Cl)CC1 | 363.9 |
| cyano | N#CC1CCN(Cl)CC1 | N#C[C-]1CCN(Cl)CC1 | 367.0 |
| carbamoyl | NC(=O)C1CCN(Cl)CC1 | NC(=O)[C-]1CCN(Cl)CC1 | 367.4 |